Isomers (calculated, gas phase, 298.15 K)

**C7H6F3NO (±0.9 kJ/mol)**

isomer: relative enthalpy (kJ/mol)
- CC#C[C@H]1C(=O)N[C@@H]1C(F)(F)F: 0
- CC#C[C@H]1C(=O)N[C@H]1C(F)(F)F: 6

**C4H6N2O2Si (±1.7 kJ/mol)**

- O=C(O)c1cc([SiH3])n[nH]1: 0
- NC(=O)c1cc([SiH3])no1: 99
- N#C/C=N\OC(=O)C[SiH3]: 202
- O=[N+]([O-])c1ccc([SiH3])[nH]1: 283

**C14H22O (±3 kJ/mol)**

- CC(C)c1ccc(C(C)(C)CCO)cc1: 0
- CC(C)c1cccc(OCC(C)(C)C)c1: 4
- CC(C)COc1cccc(C(C)(C)C)c1: 11
- CC(C)c1ccc(CO)cc1C(C)(C)C: 18
- C#C[C@]12CCCC[C@@H]1CCCC[C@H]2OC: 198

**C7H8N2O2 (±2 kJ/mol)**

- N#C[C@](N)(CO)c1ccco1: 0
- C=C(C#N)CO/C=C/C(N)=O: 2
- C#C[C@](N)(C#N)CCC(=O)O: 40
- OC/C(=N\O)c1ccncc1: 71
- C#C[C@](N)(C#N)COC(C)=O: 82

**C7H10N2O (±0.8 kJ/mol)**

- C#CC[N@]1C[C@H]1NC(C)=O: 0
- C#CC[N@]1C[C@@H]1NC(C)=O: 8

**C13H16BrN3O3 (±1.3 kJ/mol)**

- C#C[C@]1([C@@H](Nc2[nH]ccc2Br)C(=O)O)CNCCOC1: 0
- C#C[C@]1([C@H](Nc2[nH]ccc2Br)C(=O)O)CNCCOC1: 4

**C10H15N5O (±1.1 kJ/mol)**

- CC[C@H]1C[C@@]1(NC)NC(=O)c1nccnn1: 0
- CC[C@H]1C[C@]1(NC)NC(=O)c1nccnn1: 1

**C11H9ClO2S (±3 kJ/mol)**

- CS(=O)(=O)c1ccc2cccc(Cl)c2c1: 0
- CS(=O)(=O)c1cccc2ccc(Cl)cc12: 5